## Bond strengths, computed (isolated molecules, 298.15 K, from a machine-learned potential, ±2 kJ/mol)

### CC(=O)NN1CC(c2ccccc2)CC1=O

| bond | radicals formed | bond dissociation enthalpy (kJ/mol) |
| --- | --- | --- |
| C-C | methyl radical, [CH3] + O=[C]NN1CC(c2ccccc2)CC1=O | 377.8 |
| C-N | acetyl radical, C[C]=O + [NH]N1CC(c2ccccc2)CC1=O | 316.1 |
| N-N | CC([NH])=O + O=C1CC(c2ccccc2)C[N]1 | 345.4 |
| C-C | CC(=O)NN1C[CH]CC1=O + phenyl radical, [c]1ccccc1 | 424.9 |
| C-H | [CH2]C(=O)NN1CC(c2ccccc2)CC1=O + hydrogen atom, [H] | 413.1 |
| N-H | CC(=O)[N]N1CC(c2ccccc2)CC1=O + hydrogen atom, [H] | 382.8 |
| C-H | CC(=O)NN1[CH]C(c2ccccc2)CC1=O + hydrogen atom, [H] | 396.1 |
| C-H | CC(=O)NN1C[C](c2ccccc2)CC1=O + hydrogen atom, [H] | 359.1 |
| C-H | CC(=O)NN1CC(c2[c]cccc2)CC1=O + hydrogen atom, [H] | 471.4 |
| C-H | CC(=O)NN1CC(c2c[c]ccc2)CC1=O + hydrogen atom, [H] | 471.4 |
| C-H | CC(=O)NN1CC(c2cc[c]cc2)CC1=O + hydrogen atom, [H] | 472.9 |
| C-H | CC(=O)NN1CC(c2ccccc2)[CH]C1=O + hydrogen atom, [H] | 397.3 |

### CC(=O)NN1CCCC1=O

| bond | radicals formed | bond dissociation enthalpy (kJ/mol) |
| --- | --- | --- |
| C-C | methyl radical, [CH3] + O=[C]NN1CCCC1=O | 377.1 |
| C-N | acetyl radical, C[C]=O + [NH]N1CCCC1=O | 314.1 |
| N-N | CC([NH])=O + O=C1CCC[N]1 | 344.3 |
| C-H | [CH2]C(=O)NN1CCCC1=O + hydrogen atom, [H] | 413.1 |
| N-H | CC(=O)[N]N1CCCC1=O + hydrogen atom, [H] | 381.9 |
| C-H | CC(=O)NN1[CH]CCC1=O + hydrogen atom, [H] | 398.6 |
| C-H | CC(=O)NN1C[CH]CC1=O + hydrogen atom, [H] | 413.3 |
| C-H | CC(=O)NN1CC[CH]C1=O + hydrogen atom, [H] | 398.5 |

### CC(=O)OC1CC(=O)N(Br)C1

| bond | radicals formed | bond dissociation enthalpy (kJ/mol) |
| --- | --- | --- |
| C-C | methyl radical, [CH3] + O=[C]OC1CC(=O)N(Br)C1 | 399.9 |
| C-O | acetyl radical, C[C]=O + [O]C1CC(=O)N(Br)C1 | 423.0 |
| C-O | CC([O])=O + O=C1C[CH]CN1Br | 369.9 |
| Br-N | CC(=O)OC1C[N]C(=O)C1 + bromine atom, [Br] | 226.9 |
| C-H | [CH2]C(=O)OC1CC(=O)N(Br)C1 + hydrogen atom, [H] | 412.4 |
| C-H | CC(=O)O[C]1CC(=O)N(Br)C1 + hydrogen atom, [H] | 415.0 |
| C-H | CC(=O)OC1[CH]C(=O)N(Br)C1 + hydrogen atom, [H] | 407.6 |
| C-H | CC(=O)OC1[CH]N(Br)C(=O)C1 + hydrogen atom, [H] | 391.7 |

### CC(=O)OC1CC(=O)N(C(=O)O)C1

| bond | radicals formed | bond dissociation enthalpy (kJ/mol) |
| --- | --- | --- |
| C-C | methyl radical, [CH3] + O=[C]OC1CC(=O)N(C(=O)O)C1 | 401.6 |
| C-O | acetyl radical, C[C]=O + [O]C1CC(=O)N(C(=O)O)C1 | 425.6 |
| C-O | CC([O])=O + O=C(O)N1C[CH]CC1=O | 367.2 |
| C-N | CC(=O)OC1C[N]C(=O)C1 + O=[C]O | 446.5 |
| C-O | CC(=O)OC1CC(=O)N([C]=O)C1 + hydroxyl radical, [OH] | 476.3 |
| C-H | [CH2]C(=O)OC1CC(=O)N(C(=O)O)C1 + hydrogen atom, [H] | 412.7 |
| C-H | CC(=O)O[C]1CC(=O)N(C(=O)O)C1 + hydrogen atom, [H] | 416.5 |
| C-H | CC(=O)OC1[CH]C(=O)N(C(=O)O)C1 + hydrogen atom, [H] | 405.5 |
| O-H | CC(=O)OC1CC(=O)N(C([O])=O)C1 + hydrogen atom, [H] | 482.6 |
| C-H | CC(=O)OC1[CH]N(C(=O)O)C(=O)C1 + hydrogen atom, [H] | 401.7 |

### CC(=O)OC1CC(=O)N(C(C)(C)C)C1

| bond | radicals formed | bond dissociation enthalpy (kJ/mol) |
| --- | --- | --- |
| C-C | methyl radical, [CH3] + CC(C)(C)N1CC(O[C]=O)CC1=O | 396.6 |
| C-O | acetyl radical, C[C]=O + CC(C)(C)N1CC([O])CC1=O | 421.6 |
| C-O | CC([O])=O + CC(C)(C)N1C[CH]CC1=O | 371.4 |
| C-N | CC(=O)OC1C[N]C(=O)C1 + tert-butyl radical, C[C](C)C | 384.0 |
| C-C | C[C](C)N1CC(OC(C)=O)CC1=O + methyl radical, [CH3] | 348.6 |
| C-H | [CH2]C(=O)OC1CC(=O)N(C(C)(C)C)C1 + hydrogen atom, [H] | 412.0 |
| C-H | CC(=O)O[C]1CC(=O)N(C(C)(C)C)C1 + hydrogen atom, [H] | 415.6 |
| C-H | CC(=O)OC1[CH]C(=O)N(C(C)(C)C)C1 + hydrogen atom, [H] | 405.9 |
| C-H | [CH2]C(C)(C)N1CC(OC(C)=O)CC1=O + hydrogen atom, [H] | 431.1 |
| C-H | CC(=O)OC1[CH]N(C(C)(C)C)C(=O)C1 + hydrogen atom, [H] | 380.9 |

### CC(=O)OC1CC(=O)N(C2CC2)C1

| bond | radicals formed | bond dissociation enthalpy (kJ/mol) |
| --- | --- | --- |
| C-C | methyl radical, [CH3] + O=[C]OC1CC(=O)N(C2CC2)C1 | 396.7 |
| C-O | acetyl radical, C[C]=O + [O]C1CC(=O)N(C2CC2)C1 | 421.3 |
| C-O | CC([O])=O + O=C1C[CH]CN1C1CC1 | 371.1 |
| C-N | CC(=O)OC1C[N]C(=O)C1 + [CH]1CC1 | 432.4 |
| C-H | [CH2]C(=O)OC1CC(=O)N(C2CC2)C1 + hydrogen atom, [H] | 412.1 |
| C-H | CC(=O)O[C]1CC(=O)N(C2CC2)C1 + hydrogen atom, [H] | 415.9 |
| C-H | CC(=O)OC1[CH]C(=O)N(C2CC2)C1 + hydrogen atom, [H] | 407.2 |
| C-H | CC(=O)OC1CC(=O)N([C]2CC2)C1 + hydrogen atom, [H] | 424.4 |
| C-H | CC(=O)OC1CC(=O)N(C2[CH]C2)C1 + hydrogen atom, [H] | 457.9 |
| C-H | CC(=O)OC1[CH]N(C2CC2)C(=O)C1 + hydrogen atom, [H] | 385.8 |

### CC(=O)OC1CC(=O)N(N(C)C)C1

| bond | radicals formed | bond dissociation enthalpy (kJ/mol) |
| --- | --- | --- |
| C-C | methyl radical, [CH3] + CN(C)N1CC(O[C]=O)CC1=O | 397.0 |
| C-O | acetyl radical, C[C]=O + CN(C)N1CC([O])CC1=O | 421.7 |
| C-O | CC([O])=O + CN(C)N1C[CH]CC1=O | 369.4 |
| N-N | CC(=O)OC1C[N]C(=O)C1 + C[N]C | 292.7 |
| C-N | C[N]N1CC(OC(C)=O)CC1=O + methyl radical, [CH3] | 282.2 |
| C-H | [CH2]C(=O)OC1CC(=O)N(N(C)C)C1 + hydrogen atom, [H] | 412.2 |
| C-H | CC(=O)O[C]1CC(=O)N(N(C)C)C1 + hydrogen atom, [H] | 414.5 |
| C-H | CC(=O)OC1[CH]C(=O)N(N(C)C)C1 + hydrogen atom, [H] | 406.4 |
| C-H | [CH2]N(C)N1CC(OC(C)=O)CC1=O + hydrogen atom, [H] | 401.1 |
| C-H | CC(=O)OC1[CH]N(N(C)C)C(=O)C1 + hydrogen atom, [H] | 386.4 |

### CC(=O)OC1CC(=O)N(N)C1

| bond | radicals formed | bond dissociation enthalpy (kJ/mol) |
| --- | --- | --- |
| C-C | methyl radical, [CH3] + NN1CC(O[C]=O)CC1=O | 397.4 |
| C-O | acetyl radical, C[C]=O + NN1CC([O])CC1=O | 422.1 |
| C-O | CC([O])=O + NN1C[CH]CC1=O | 369.6 |
| N-N | CC(=O)OC1C[N]C(=O)C1 + amino radical, [NH2] | 317.9 |
| C-H | [CH2]C(=O)OC1CC(=O)N(N)C1 + hydrogen atom, [H] | 412.2 |
| C-H | CC(=O)O[C]1CC(=O)N(N)C1 + hydrogen atom, [H] | 415.2 |
| C-H | CC(=O)OC1[CH]C(=O)N(N)C1 + hydrogen atom, [H] | 405.2 |
| N-H | CC(=O)OC1CC(=O)N([NH])C1 + hydrogen atom, [H] | 345.0 |
| C-H | CC(=O)OC1[CH]N(N)C(=O)C1 + hydrogen atom, [H] | 387.5 |